# Computed electron affinities of radicals (isolated molecules, 298.15 K, machine-learned potential, ±0.02 eV)

radical: anion | electron affinity (eV)
[NH]C=C=CC1CC1: [NH-]C=C=CC1CC1 | 1.503
[CH2]C(=O)Nc1cccc(C(=O)OCC2CC2)c1: [CH2-]C(=O)Nc1cccc(C(=O)OCC2CC2)c1 | 2.053
[CH2]C(=O)OC=CCC(C)C: [CH2-]C(=O)OC=CCC(C)C | 2.154
CS(=O)(=O)COC(=O)[C](O)Cl: CS(=O)(=O)COC(=O)[C-](O)Cl | 2.203
CS(=O)(=O)[CH]OC(=O)C(O)Cl: CS(=O)(=O)[CH-]OC(=O)C(O)Cl | 2.623
CC(=O)[N]c1cccc(C(=O)OCC2CC2)c1: CC(=O)[N-]c1cccc(C(=O)OCC2CC2)c1 | 2.851
[CH2]S(=O)(=O)COC(=O)C(O)Cl: [CH2-]S(=O)(=O)COC(=O)C(O)Cl | 2.860